Calculated positions (Å) and forces (eV/Å, ±0.009), a distorted molecule. Atoms in the order of the SMILES, hydrogens last

## N#Cc1ccc([C@@H]2CCC(=O)N2)cc1

Energy above the relaxed shape: 0.465 eV

Positions:
N1 3.188 -2.047 4.271
C2 2.620 -1.608 3.410
C3 1.874 -0.949 2.374
C4 1.419 -1.715 1.243
C5 0.698 -1.130 0.256
C6 0.362 0.219 0.310
C7 -0.464 0.845 -0.789
C8 -1.904 0.529 -0.654
C9 -2.422 0.616 -2.124
C10 -1.164 0.353 -2.943
O11 -1.135 0.116 -4.160
N12 -0.126 0.389 -2.089
C13 0.820 0.998 1.381
C14 1.567 0.371 2.433
H15 1.637 -2.793 1.253
H16 0.370 -1.763 -0.594
H17 -0.287 1.960 -0.770
H18 -2.445 1.192 0.042
H19 -2.026 -0.481 -0.325
H20 -3.240 -0.056 -2.364
H21 -2.752 1.650 -2.360
H22 0.810 0.406 -2.515
H23 0.657 2.082 1.422
H24 1.897 0.974 3.254

Forces:
N1 2.439 -2.011 3.556
C2 -2.502 2.276 -3.505
C3 -0.353 -1.891 -1.276
C4 1.054 -0.641 1.959
C5 -0.698 -0.762 -1.210
C6 0.458 1.172 0.267
C7 1.779 1.854 1.060
C8 -2.021 0.495 -0.880
C9 0.077 0.954 0.507
C10 -1.382 -0.846 -2.118
O11 0.296 0.495 1.912
N12 1.384 -0.617 -1.494
C13 0.498 -0.820 0.482
C14 -0.879 1.874 -0.982
H15 -0.071 0.621 -0.226
H16 0.160 0.645 0.597
H17 -0.280 -0.834 0.331
H18 0.365 -0.293 -0.313
H19 -0.022 -0.669 0.349
H20 0.137 -0.064 -0.054
H21 0.154 -0.564 0.090
H22 -0.656 0.050 0.697
H23 -0.087 -0.585 -0.052
H24 0.150 0.163 0.302